## Tautomers (calculated, isolated molecules, 298.15 K, ±0.3 to 1 kcal/mol)

| tautomer A | tautomer B | ΔH (A to B) (kcal/mol) | ΔG (A to B) (kcal/mol) |
| --- | --- | --- | --- |
| COC(=O)c1cnc(S(=O)(=O)C23CNCCC2C(NC(C)=O)C3)[nH]1 | COC(=O)c1c[nH]c(S(=O)(=O)C23CNCCC2C(NC(C)=O)C3)n1 | 0.9 | 1.1 |
| COC(=O)c1cnc(S(=O)(=O)C23CNCCC2C(NC(C)=O)C3)[nH]1 | C=C(O)NC1CC2(S(=O)(=O)c3ncc(C(=O)OC)[nH]3)CNCCC12 | 27.1 | 28.2 |
| COC(=O)c1cnc(S(=O)(=O)C23CNCCC2C(NC(C)=O)C3)[nH]1 | C=C(O)NC1CC2(S(=O)(=O)C3=NC(=C(O)OC)C=N3)CNCCC12 | 53.3 | 54.5 |
| COC(=O)c1cnc(S(=O)(=O)C23CNCCC2C(NC(C)=O)C3)[nH]1 | COC(=O)C1C=NC(S(=O)(=O)C23CNCCC2C(N=C(C)O)C3)=N1 | 42.7 | 43.5 |
| CC(=O)c1ccc(CN)nc1 | C=C(O)c1ccc(CN)nc1 | 12.1 | 12.5 |
| C=CCC(=O)C=CC(O)SC | C=CC=C(O)C=CC(O)SC | 3.8 | 5.1 |
| C=CCC(=O)C=CC(O)SC | CC=CC(=O)C=CC(O)SC | -4.3 | -4.5 |
| C=CCC(=O)CC | CC=CC(O)=CC | 5.1 | 5.0 |
| C=CCC(=O)CC | C=CCC(O)=CC | 9.9 | 10.2 |
| C=CCC(=O)CC | C=CC=C(O)CC | 6.2 | 6.6 |
| C=CCC(=O)CC | CC=CC(=O)CC | -4.3 | -4.1 |